Deprotonation enthalpies of CCC=CN[N+](=O)[O-] (computed, gas phase, 298.15 K, ±0.02 eV)

| ion formed | atom | deprotonation enthalpy (eV) |
| --- | --- | --- |
| CCC=C[N-][N+](=O)[O-] | N | 14.452 |